Conformers of CSc1cc(CCO)sc1Cl, computed (gas phase, atoms numbered as in the SMILES, hydrogens last, ±0.1 kcal/mol)

conformer: shape | relative energy (kcal/mol)
1: C1-S2-C3-C4 -110°; C4-C5-C6-C7 -93°; C5-C6-C7-O8 62°; C6-C7-O8-H20 -59° | 0.00
2: C1-S2-C3-C4 111°; C4-C5-C6-C7 -93°; C5-C6-C7-O8 61°; C6-C7-O8-H20 -56° | 0.02
3: C1-S2-C3-C4 -111°; C4-C5-C6-C7 96°; C5-C6-C7-O8 66°; C6-C7-O8-H20 -68° | 0.42
4: C1-S2-C3-C4 -109°; C4-C5-C6-C7 -96°; C5-C6-C7-O8 -180°; C6-C7-O8-H20 -179° | 1.25
5: C1-S2-C3-C4 -112°; C4-C5-C6-C7 99°; C5-C6-C7-O8 179°; C6-C7-O8-H20 179° | 1.31